Vibrations (calculated, gas phase, harmonic)

NC(=O)[C@]12CCO[C@@H]1[C@@H](O)CC2, C8H13NO3

Frequencies (harmonic, cm-1): 54, 96, 133, 141, 237, 243, 275, 318, 332, 381, 417, 447, 470, 517, 548, 578, 660, 699, 704, 731, 779, 810, 825, 922, 935, 955, 975, 995, 1006, 1048, 1097, 1111, 1123, 1171, 1188, 1199, 1206, 1234, 1246, 1265, 1277, 1293, 1308, 1311, 1336, 1347, 1374, 1398, 1414, 1455, 1486, 1499, 1504, 1527, 1611, 1750, 2966, 3037, 3057, 3066, 3070, 3082, 3115, 3133, 3134, 3156, 3551, 3701, 3837
Zero-point energy: 561.4 kJ/mol
Entropy at 298.15 K (vibrations below 60 cm^-1 counted as 60): 424.4 J/(mol K)
Rotational constants (GHz): 1.221, 0.988, 0.773

O=C(O)/C=N/C(=O)CC1CC1, C7H9NO3

Frequencies (harmonic, cm-1): 26, 28, 69, 87, 136, 163, 194, 269, 336, 371, 404, 519, 590, 644, 663, 684, 749, 784, 826, 844, 879, 908, 931, 973, 1000, 1019, 1053, 1084, 1110, 1145, 1204, 1218, 1235, 1253, 1274, 1313, 1336, 1405, 1421, 1467, 1477, 1520, 1692, 1786, 1840, 3052, 3119, 3128, 3143, 3151, 3174, 3232, 3246, 3675
Zero-point energy: 411.8 kJ/mol
Entropy at 298.15 K (vibrations below 60 cm^-1 counted as 60): 440.5 J/(mol K)
Rotational constants (GHz): 1.778, 0.596, 0.523

O=C(O)/C=N\C(=O)CC1CC1, C7H9NO3

Frequencies (harmonic, cm-1): 41, 46, 63, 118, 141, 148, 230, 290, 340, 358, 460, 471, 574, 588, 649, 715, 746, 780, 819, 834, 866, 907, 925, 949, 972, 1019, 1054, 1078, 1106, 1133, 1168, 1177, 1201, 1231, 1275, 1330, 1352, 1424, 1435, 1458, 1479, 1523, 1719, 1786, 1819, 3037, 3080, 3143, 3153, 3154, 3186, 3231, 3247, 3767
Zero-point energy: 411.5 kJ/mol
Entropy at 298.15 K (vibrations below 60 cm^-1 counted as 60): 436.4 J/(mol K)
Rotational constants (GHz): 2.042, 0.678, 0.585

Cc1c(CO)cc(NB(O)O)nc1N(C#N)S(=O)(=O)c1nnco1, C10H11BN6O6S

Frequencies (harmonic, cm-1): 17, 28, 54, 55, 64, 71, 77, 94, 97, 124, 133, 148, 152, 155, 181, 234, 263, 266, 283, 292, 311, 328, 340, 351, 362, 385, 395, 445, 466, 475, 481, 484, 526, 571, 584, 594, 630, 649, 659, 665, 680, 700, 711, 746, 775, 796, 859, 866, 872, 889, 958, 973, 979, 990, 997, 1020, 1044, 1061, 1075, 1113, 1119, 1164, 1181, 1197, 1205, 1234, 1244, 1248, 1281, 1322, 1336, 1372, 1396, 1412, 1422, 1429, 1466, 1469, 1494, 1508, 1524, 1529, 1538, 1548, 1555, 1621, 1675, 2299, 3039, 3046, 3111, 3117, 3157, 3179, 3306, 3602, 3635, 3835, 3888
Zero-point energy: 641.7 kJ/mol
Entropy at 298.15 K (vibrations below 60 cm^-1 counted as 60): 665.7 J/(mol K)
Rotational constants (GHz): 0.298, 0.205, 0.139

O=C=C(O)CF, C3H3FO2

Frequencies (harmonic, cm-1): 99, 174, 181, 324, 370, 488, 535, 680, 812, 987, 1005, 1230, 1271, 1311, 1393, 1444, 1495, 2187, 3066, 3128, 3805
Zero-point energy: 155.4 kJ/mol
Entropy at 298.15 K (vibrations below 60 cm^-1 counted as 60): 330.4 J/(mol K)
Rotational constants (GHz): 6.037, 2.401, 1.874

C=C(F)N1C[C@H](C)[C@H]([Si](C)(C)C)S[C@]1(C#N)C(F)F, C12H19F3N2SSi

Frequencies (harmonic, cm-1): 33, 39, 48, 73, 80, 86, 106, 120, 135, 140, 142, 154, 165, 170, 176, 181, 201, 206, 219, 223, 240, 262, 279, 285, 319, 375, 396, 425, 464, 476, 503, 552, 587, 607, 620, 642, 659, 664, 682, 702, 708, 728, 750, 766, 782, 809, 849, 865, 869, 876, 882, 894, 930, 975, 992, 1010, 1039, 1067, 1105, 1118, 1149, 1154, 1168, 1178, 1210, 1253, 1276, 1291, 1294, 1301, 1319, 1342, 1378, 1390, 1402, 1413, 1417, 1425, 1456, 1458, 1460, 1468, 1470, 1477, 1498, 1508, 1511, 1738, 2271, 2989, 3000, 3022, 3028, 3028, 3029, 3041, 3094, 3107, 3109, 3110, 3112, 3112, 3114, 3115, 3124, 3132, 3188, 3296
Zero-point energy: 776.8 kJ/mol
Entropy at 298.15 K (vibrations below 60 cm^-1 counted as 60): 658.9 J/(mol K)
Rotational constants (GHz): 0.520, 0.226, 0.207